## Isomers (computed, isolated molecules, 298.15 K)

### C4H4F3N3O2 (±0.5 kcal/mol)

isomer	relative enthalpy (kcal/mol)
FC(F)(F)OCNc1cnon1	39.9
Oc1cc(NOC(F)(F)F)[nH]n1	31.9
ONc1nc(OC(F)(F)F)c[nH]1	23.3
N#CCNC(=O)NOC(F)(F)F	14.4
COc1nc(OC(F)(F)F)n[nH]1	0.0

### C8H10OS (±0.2 kcal/mol)

isomer	relative enthalpy (kcal/mol)
C[S@](=O)[C@H]1[C@H]2C=CC=C[C@H]21	3.4
C[S@](=O)[C@@H]1[C@H]2C=CC=C[C@H]21	0.0